## Computed bonds broken and formed (isolated molecules, 298.15 K, bond dissociation enthalpies in kcal/mol, ±0.6 kcal/mol)

CC(=O)c1ccnc(-c2ccccc2)n1 + F (hydrogen fluoride) → Fc1ccnc(-c2ccccc2)n1 + CC=O (acetaldehyde): ΔH 13.1 kcal/mol
  broken: C-C in CC(=O)c1ccnc(-c2ccccc2)n1 91.8, F-H in F (hydrogen fluoride) 136.3
  formed: C-F in Fc1ccnc(-c2ccccc2)n1 125.9, C-H in CC=O (acetaldehyde) 89.1

CC(=O)c1ccnc(Br)n1 + N (ammonia) → CN (methylamine) + O=Cc1ccnc(Br)n1: ΔH 19.2 kcal/mol
  broken: C-C in CC(=O)c1ccnc(Br)n1 90.4, N-H in N (ammonia) 107.2
  formed: C-N in CN (methylamine) 84.2, C-H in O=Cc1ccnc(Br)n1 94.2